# Conformers, calculated (isolated molecules, atoms numbered as in the SMILES, hydrogens last, machine-learned potential, ±0.4 kJ/mol)

## O=C(N[C@@H]1CC[C@H]2CCOC[C@@H]2C1)c1nnc[nH]1

conformer: shape | ΔE (kJ/mol)
1: O1-C2-N3-C4 3°; C2-N3-C4-C5 -154°; O1-C2-C14-N15 -179°; N3 on C4 equatorial; C8 on C7 equatorial; C11 on C12 equatorial; C6 on C7 equatorial; C13 on C12 equatorial | 0.00
2: O1-C2-N3-C4 177°; C2-N3-C4-C5 -84°; O1-C2-C14-N15 -176°; N3 on C4 equatorial; C8 on C7 equatorial; C11 on C12 equatorial; C6 on C7 equatorial; C13 on C12 equatorial | 16.26
3: O1-C2-N3-C4 3°; C2-N3-C4-C5 -160°; O1-C2-C14-N15 -179° | 24.31
4: O1-C2-N3-C4 -2°; C2-N3-C4-C5 -83°; O1-C2-C14-N15 179° | 24.78
5: O1-C2-N3-C4 2°; C2-N3-C4-C5 -160°; O1-C2-C14-N15 -177° | 26.50

## O=C(N[C@@H]1CC[C@@H]2CCS[C@@H]2C1)N[C@@]12CCC[C@@H]1COC2

1: O1-C2-N3-C4 13°; C2-N3-C4-C5 -162°; O1-C2-N13-C14 12°; C2-N13-C14-C15 -69°; N3 on C4 equatorial; C8 on C7 axial; S10 on C11 equatorial | 0.00
2: O1-C2-N3-C4 -7°; C2-N3-C4-C5 -157°; O1-C2-N13-C14 -7°; C2-N13-C14-C15 -167°; N3 on C4 equatorial; C8 on C7 axial; S10 on C11 equatorial | 6.76
3: O1-C2-N3-C4 -164°; C2-N3-C4-C5 -171°; O1-C2-N13-C14 -14°; C2-N13-C14-C15 65°; N3 on C4 equatorial; C8 on C7 axial; S10 on C11 equatorial | 7.55
4: O1-C2-N3-C4 159°; C2-N3-C4-C5 -64°; O1-C2-N13-C14 9°; C2-N13-C14-C15 -175°; N3 on C4 equatorial; C8 on C7 axial; S10 on C11 equatorial | 10.45
5: O1-C2-N3-C4 12°; C2-N3-C4-C5 -133°; O1-C2-N13-C14 11°; C2-N13-C14-C15 -174° | 21.15

## O=C(N[C@@H]1CC[C@@H]2CCS[C@@H]2C1)N[C@]12CCC[C@@H]1COC2

1: O1-C2-N3-C4 8°; C2-N3-C4-C5 -81°; O1-C2-N13-C14 12°; C2-N13-C14-C15 -75°; N3 on C4 equatorial; C8 on C7 axial; S10 on C11 equatorial | 0.00
2: O1-C2-N3-C4 11°; C2-N3-C4-C5 -163°; O1-C2-N13-C14 178°; C2-N13-C14-C15 -161°; N3 on C4 equatorial; C8 on C7 axial; S10 on C11 equatorial; hydrogen bond N3-H···O20 1.86 Å | 6.05
3: O1-C2-N3-C4 -11°; C2-N3-C4-C5 -73°; O1-C2-N13-C14 -164°; C2-N13-C14-C15 -83°; N3 on C4 equatorial; C8 on C7 axial; S10 on C11 equatorial | 7.71
4: O1-C2-N3-C4 14°; C2-N3-C4-C5 -160°; O1-C2-N13-C14 11°; C2-N13-C14-C15 -74° | 17.08

## O=C(N[C@@H]1CC[C@@H]2CCS[C@H]2C1)N[C@@]12CCC[C@@H]1COC2

1: O1-C2-N3-C4 -2°; C2-N3-C4-C5 -153°; O1-C2-N13-C14 -143°; C2-N13-C14-C15 -76°; N3 on C4 axial; C8 on C7 equatorial; S10 on C11 equatorial | 0.00
2: O1-C2-N3-C4 3°; C2-N3-C4-C5 -79°; O1-C2-N13-C14 166°; C2-N13-C14-C15 -172°; hydrogen bond N3-H···O20 1.91 Å | 1.00
3: O1-C2-N3-C4 9°; C2-N3-C4-C5 -160°; O1-C2-N13-C14 165°; C2-N13-C14-C15 -169°; hydrogen bond N3-H···O20 1.92 Å | 3.83
4: O1-C2-N3-C4 2°; C2-N3-C4-C5 62°; O1-C2-N13-C14 161°; C2-N13-C14-C15 -168°; hydrogen bond N3-H···O20 1.90 Å | 6.81
5: O1-C2-N3-C4 14°; C2-N3-C4-C5 -161°; O1-C2-N13-C14 12°; C2-N13-C14-C15 68° | 7.87

## O=C(N[C@@H]1CC[C@@H]2CCSC[C@@H]2N1)N[C@@H]1C[C@H]2CNC[C@@H]2SCO1

1: O1-C2-N3-C4 9°; C2-N3-C4-C5 -172°; O1-C2-N14-C15 13°; C2-N14-C15-C16 -165°; N3 on C4 equatorial; C8 on C7 axial; C11 on C12 equatorial; C6 on C7 equatorial; N13 on C12 axial | 0.00
2: O1-C2-N3-C4 -156°; C2-N3-C4-C5 58°; O1-C2-N14-C15 -15°; C2-N14-C15-C16 52°; N3 on C4 equatorial; C8 on C7 axial; C11 on C12 equatorial; C6 on C7 equatorial; N13 on C12 axial; hydrogen bond N14-H···N13 1.99 Å | 13.53
3: O1-C2-N3-C4 14°; C2-N3-C4-C5 -173°; O1-C2-N14-C15 170°; C2-N14-C15-C16 -167°; hydrogen bond N3-H···O24 2.12 Å | 22.99
4: O1-C2-N3-C4 -8°; C2-N3-C4-C5 -92°; O1-C2-N14-C15 19°; C2-N14-C15-C16 -165° | 26.23
5: O1-C2-N3-C4 154°; C2-N3-C4-C5 -66°; O1-C2-N14-C15 -25°; C2-N14-C15-C16 49°; N3 on C4 equatorial; C8 on C7 axial; C11 on C12 equatorial; C6 on C7 equatorial; N13 on C12 axial | 31.22

## O=C(N[C@@H]1CC[C@H]2CCSC[C@@H]2N1)N[C@@H]1C[C@@H]2CNC[C@H]2SCO1

1: O1-C2-N3-C4 159°; C2-N3-C4-C5 -164°; O1-C2-N14-C15 14°; C2-N14-C15-C16 -161°; N3 on C4 equatorial; C8 on C7 equatorial; C11 on C12 equatorial; C6 on C7 equatorial; N13 on C12 equatorial; hydrogen bond N14-H···N13 2.08 Å | 0.00
2: O1-C2-N3-C4 6°; C2-N3-C4-C5 -173°; O1-C2-N14-C15 170°; C2-N14-C15-C16 -166°; N3 on C4 equatorial; C8 on C7 equatorial; C11 on C12 equatorial; C6 on C7 equatorial; N13 on C12 equatorial; hydrogen bond N3-H···O24 2.20 Å | 0.24
3: O1-C2-N3-C4 11°; C2-N3-C4-C5 -173°; O1-C2-N14-C15 10°; C2-N14-C15-C16 -84°; N3 on C4 equatorial; C8 on C7 equatorial; C11 on C12 equatorial; C6 on C7 equatorial; N13 on C12 equatorial | 3.59
4: O1-C2-N3-C4 12°; C2-N3-C4-C5 -171°; O1-C2-N14-C15 -24°; C2-N14-C15-C16 66°; N3 on C4 equatorial; C8 on C7 equatorial; C11 on C12 equatorial; C6 on C7 equatorial; N13 on C12 equatorial | 16.19
5: O1-C2-N3-C4 146°; C2-N3-C4-C5 -159°; O1-C2-N14-C15 -21°; C2-N14-C15-C16 58°; N3 on C4 equatorial; C8 on C7 equatorial; C11 on C12 equatorial; C6 on C7 equatorial; N13 on C12 equatorial; hydrogen bond N14-H···N13 2.04 Å | 17.67